Computed bonds broken and formed (gas phase, 298.15 K, bond dissociation enthalpies in kJ/mol, from a machine-learned potential, ±2 kJ/mol)

[N-]=[N+]=CC1CCC1 + hydrogen peroxide (OO) → hydroxycyclobutane (OC1CCC1) + [N-]=[N+]=CO
Broken: C-C in [N-]=[N+]=CC1CCC1 367.5, O-O in hydrogen peroxide (OO) 209.5
Formed: C-O in hydroxycyclobutane (OC1CCC1) 408.9, C-O in [N-]=[N+]=CO 353.4
ΔH = 577.0 - 762.3 = -185.3 kJ/mol